# Calculated reaction enthalpies from bond strengths (gas phase, 298.15 K, bond dissociation enthalpies in kJ/mol, ±2 kJ/mol)

CC(C)c1cscc1C(=O)O + CCl -> C + CC(C)c1csc(Cl)c1C(=O)O; broken H-C in CC(C)c1cscc1C(=O)O 495.9, C-Cl in CCl 349.7; formed H-C in C 438.0, C-Cl in CC(C)c1csc(Cl)c1C(=O)O 397.4; ΔH 845.6 - 835.4 = 10.2 kJ/mol

CC(C)c1cscc1C(N)=O + O -> CC(O)c1cscc1C(N)=O + C; broken C-C in CC(C)c1cscc1C(N)=O 323.3, O-H in O 496.4; formed C-O in CC(O)c1cscc1C(N)=O 364.6, C-H in C 438.0; ΔH 819.7 - 802.6 = 17.1 kJ/mol

CC(C)c1cscc1Cc1ccccc1 + CCl -> C + CC(C)c1cscc1Cc1cccc(Cl)c1; broken H-C in CC(C)c1cscc1Cc1ccccc1 470.5, C-Cl in CCl 349.7; formed H-C in C 438.0, C-Cl in CC(C)c1cscc1Cc1cccc(Cl)c1 405.8; ΔH 820.2 - 843.8 = -23.6 kJ/mol